Calculated reaction enthalpies from bond strengths (gas phase, 298.15 K, bond dissociation enthalpies in kJ/mol, ±2 kJ/mol)

CC(C)C1CNC(=O)C1 + N (ammonia) -> NC1CNC(=O)C1 + CCC (propane)
Broken: C-C in CC(C)C1CNC(=O)C1 361, N-H in N (ammonia) 449
Formed: C-N in NC1CNC(=O)C1 355, C-H in CCC (propane) 412
ΔH = 810 - 767 = 43 kJ/mol

CC(C)N1CC(Br)CC1=O + CCl (chloromethane) -> C (methane) + CC(C)(Cl)N1CC(Br)CC1=O
Broken: H-C in CC(C)N1CC(Br)CC1=O 398, C-Cl in CCl (chloromethane) 350
Formed: H-C in C (methane) 438, C-Cl in CC(C)(Cl)N1CC(Br)CC1=O 335
ΔH = 748 - 773 = -25 kJ/mol

CC(C)N1CC(C(=O)O)CC1=O + O (water) -> CC(C)N1CC(O)CC1=O + O=CO (formic acid)
Broken: C-C in CC(C)N1CC(C(=O)O)CC1=O 375, O-H in O (water) 496
Formed: C-O in CC(C)N1CC(O)CC1=O 393, C-H in O=CO (formic acid) 412
ΔH = 871 - 805 = 66 kJ/mol